Bond dissociation enthalpies (computed, isolated molecules, 298.15 K, ±2 kJ/mol)

**CNS(=O)(=O)CC(N)=O**

bond: radicals formed | bond dissociation enthalpy (kJ/mol)
- C-N: methyl radical, [CH3] + [NH]S(=O)(=O)CC(N)=O | 378.3
- N-S: C[NH] + NC(=O)C[S](=O)=O | 320.4
- C-S: CN[S](=O)=O + [CH2]C(N)=O | 296.9
- C-C: [CH2]S(=O)(=O)NC + N[C]=O | 376.7
- C-N: CNS(=O)(=O)C[C]=O + amino radical, [NH2] | 427.5
- C-H: [CH2]NS(=O)(=O)CC(N)=O + hydrogen atom, [H] | 402.7
- N-H: C[N]S(=O)(=O)CC(N)=O + hydrogen atom, [H] | 425.6
- C-H: CNS(=O)(=O)[CH]C(N)=O + hydrogen atom, [H] | 412.5
- N-H: CNS(=O)(=O)CC([NH])=O + hydrogen atom, [H] | 478.7

**CNS(=O)(=O)CC1CC1**

- C-N: methyl radical, [CH3] + [NH]S(=O)(=O)CC1CC1 | 365.3
- N-S: C[NH] + O=[S](=O)CC1CC1 | 310.7
- C-S: CN[S](=O)=O + [CH2]C1CC1 | 301.2
- C-C: [CH2]S(=O)(=O)NC + [CH]1CC1 | 426.4
- C-H: [CH2]NS(=O)(=O)CC1CC1 + hydrogen atom, [H] | 402.1
- N-H: C[N]S(=O)(=O)CC1CC1 + hydrogen atom, [H] | 417.2
- C-H: CNS(=O)(=O)[CH]C1CC1 + hydrogen atom, [H] | 408.7
- C-H: CNS(=O)(=O)C[C]1CC1 + hydrogen atom, [H] | 448.7
- C-H: CNS(=O)(=O)CC1[CH]C1 + hydrogen atom, [H] | 457.0

**CNS(=O)(=O)CCc1ccccc1**

- C-N: methyl radical, [CH3] + [NH]S(=O)(=O)CCc1ccccc1 | 364.2
- N-S: C[NH] + O=[S](=O)CCc1ccccc1 | 308.7
- C-S: CN[S](=O)=O + [CH2]Cc1ccccc1 | 313.3
- C-C: [CH2]S(=O)(=O)NC + benzyl radical, [CH2]c1ccccc1 | 336.8
- C-C: [CH2]CS(=O)(=O)NC + phenyl radical, [c]1ccccc1 | 429.1
- C-H: [CH2]NS(=O)(=O)CCc1ccccc1 + hydrogen atom, [H] | 390.2
- N-H: C[N]S(=O)(=O)CCc1ccccc1 + hydrogen atom, [H] | 416.6
- C-H: CNS(=O)(=O)[CH]Cc1ccccc1 + hydrogen atom, [H] | 410.0
- C-H: CNS(=O)(=O)C[CH]c1ccccc1 + hydrogen atom, [H] | 370.3
- C-H: CNS(=O)(=O)CCc1[c]cccc1 + hydrogen atom, [H] | 470.7
- C-H: CNS(=O)(=O)CCc1c[c]ccc1 + hydrogen atom, [H] | 471.3
- C-H: CNS(=O)(=O)CCc1cc[c]cc1 + hydrogen atom, [H] | 464.8

**CNS(=O)(=O)CCl**

- C-N: methyl radical, [CH3] + [NH]S(=O)(=O)CCl | 376.3
- N-S: C[NH] + O=[S](=O)CCl | 322.3
- C-S: CN[S](=O)=O + [CH2]Cl | 286.2
- C-Cl: [CH2]S(=O)(=O)NC + chlorine atom, [Cl] | 346.2
- C-H: [CH2]NS(=O)(=O)CCl + hydrogen atom, [H] | 401.4
- N-H: C[N]S(=O)(=O)CCl + hydrogen atom, [H] | 426.2
- C-H: CNS(=O)(=O)[CH]Cl + hydrogen atom, [H] | 408.9

**CNS(=O)(=O)CN**

- C-N: methyl radical, [CH3] + [NH]S(=O)(=O)CN | 363.4
- N-S: C[NH] + NC[S](=O)=O | 301.1
- C-S: CN[S](=O)=O + [CH2]N | 285.3
- C-N: [CH2]S(=O)(=O)NC + amino radical, [NH2] | 375.0
- C-H: [CH2]NS(=O)(=O)CN + hydrogen atom, [H] | 398.7
- N-H: C[N]S(=O)(=O)CN + hydrogen atom, [H] | 414.2
- C-H: CNS(=O)(=O)[CH]N + hydrogen atom, [H] | 378.1
- N-H: CNS(=O)(=O)C[NH] + hydrogen atom, [H] | 428.8

**CNS(=O)(=O)CN(C)C**

- C-N: methyl radical, [CH3] + CN(C)CS([NH])(=O)=O | 369.9
- N-S: C[NH] + CN(C)C[S](=O)=O | 275.9
- C-S: CN[S](=O)=O + [CH2]N(C)C | 273.8
- C-N: [CH2]S(=O)(=O)NC + C[N]C | 342.0
- C-N: C[N]CS(=O)(=O)NC + methyl radical, [CH3] | 329.3
- C-H: [CH2]NS(=O)(=O)CN(C)C + hydrogen atom, [H] | 398.5
- N-H: C[N]S(=O)(=O)CN(C)C + hydrogen atom, [H] | 424.1
- C-H: CNS(=O)(=O)[CH]N(C)C + hydrogen atom, [H] | 379.9
- C-H: [CH2]N(C)CS(=O)(=O)NC + hydrogen atom, [H] | 387.6